Distorted molecules, calculated positions (Å), displacements from the relaxed shape (Å), forces (kcal/mol/Å, ±0.2) and work on the way back, half of force times distance (kcal/mol). Atoms in the order of the SMILES, hydrogens last

CC(C)(C)CSSCOc1ccccc1:

atom x y z dx dy dz Fx Fy Fz work
C1 3.139 2.112 -0.253 -0.001 0.003 -0.017 4.1 -16.5 38.8 0.4
C2 2.142 0.981 -0.421 -0.014 0.028 -0.015 9.8 -22.7 16.9 0.5
C3 2.514 -0.184 0.537 0.000 0.002 -0.008 3.3 9.2 -5.7 0.0
C4 2.207 0.445 -1.825 -0.011 0.001 0.021 8.7 16.4 -23.2 0.3
C5 0.722 1.452 -0.168 0.003 0.026 -0.004 -11.9 8.2 -17.6 -0.1
S6 0.513 2.240 1.461 0.009 0.047 -0.020 -4.3 -3.1 1.2 0.1
S7 -1.493 2.048 1.753 0.005 0.036 -0.012 0.0 -12.1 8.6 0.3
C8 -1.616 0.404 2.620 -0.013 0.006 0.026 -17.6 -1.2 -67.2 0.8
O9 -1.127 -0.693 1.812 0.005 -0.003 -0.032 -0.4 22.6 32.5 0.6
C10 -1.830 -1.109 0.748 0.023 0.005 -0.014 -41.0 8.3 -13.2 0.4
C11 -1.260 -2.135 0.006 -0.006 -0.003 -0.015 62.3 6.2 48.7 0.6
C12 -1.853 -2.623 -1.075 0.042 0.024 0.020 -52.1 -19.2 -58.4 1.9
C13 -3.126 -2.134 -1.465 0.011 0.016 0.018 0.8 -31.9 -35.0 0.6
C14 -3.734 -1.135 -0.760 -0.009 0.001 -0.018 22.6 -0.1 21.0 0.3
C15 -3.096 -0.615 0.364 -0.005 -0.008 -0.017 20.0 8.6 23.0 0.3
H16 4.135 1.757 -0.482 -0.016 -0.026 -0.002 6.3 0.2 -3.3 0.0
H17 2.891 2.928 -0.868 0.009 -0.013 0.025 -5.6 25.9 -20.8 0.5
H18 3.157 2.469 0.801 0.009 -0.009 0.010 -0.4 -4.5 -14.6 0.1
H19 1.830 -1.019 0.460 0.020 -0.007 0.023 -7.8 -2.0 -3.3 0.1
H20 2.488 0.160 1.560 -0.002 0.020 -0.024 1.8 0.9 8.3 0.1
H21 3.514 -0.585 0.324 -0.002 -0.028 0.000 -3.1 7.0 -0.7 0.1
H22 1.535 -0.373 -2.016 0.030 -0.005 -0.013 -10.5 -8.2 1.9 0.1
H23 3.208 0.103 -2.070 -0.008 0.035 0.002 4.8 -2.7 3.1 0.1
H24 1.994 1.241 -2.550 0.007 -0.001 0.004 -2.9 -3.1 1.7 0.0
H25 0.049 0.593 -0.247 0.016 0.010 -0.025 -0.4 4.4 3.9 0.0
H26 0.424 2.190 -0.954 -0.011 0.026 -0.039 5.0 -11.5 14.0 0.4
H27 -0.984 0.418 3.435 -0.006 -0.010 -0.045 26.8 0.9 39.5 1.0
H28 -2.675 0.316 2.890 -0.023 0.037 0.009 5.9 -4.7 -0.5 0.2
H29 -0.277 -2.535 0.332 0.016 -0.026 -0.011 -17.1 9.1 -4.1 0.2
H30 -1.411 -3.413 -1.675 0.014 0.025 -0.014 0.8 2.5 5.3 0.0
H31 -3.646 -2.607 -2.338 -0.008 -0.057 0.015 14.3 13.9 19.9 0.3
H32 -4.669 -0.732 -1.009 0.018 0.007 0.025 -25.8 6.1 -11.3 0.4
H33 -3.566 0.172 0.960 -0.004 -0.023 0.032 3.4 -7.2 -9.6 0.1

Sum of the work: 10.3 kcal/mol. Energy above the relaxed shape: 10.2 kcal/mol

C=C[C@@H](C=O)C[C@@H](C=C)OC(F)(F)F:

atom x y z dx dy dz Fx Fy Fz work
C1 1.408 2.458 2.606 -0.062 0.037 0.101 6.3 -122.0 -112.2 8.1
C2 0.279 1.833 2.034 -0.083 0.001 -0.026 168.8 14.5 33.4 7.4
C3 0.379 0.568 1.289 0.035 -0.018 0.071 -69.6 21.9 -48.8 3.1
C4 -0.207 -0.516 2.161 -0.011 0.017 0.074 9.6 27.7 -70.3 2.4
O5 -1.224 -1.061 1.882 0.047 -0.002 -0.047 -39.8 -22.3 8.8 1.1
C6 -0.512 0.752 -0.116 -0.034 -0.024 -0.065 61.9 -0.6 127.9 5.2
C7 -0.444 -0.363 -0.940 -0.029 0.046 0.059 21.8 -96.9 -81.8 5.0
C8 -1.213 -0.164 -2.207 0.011 0.022 0.026 -68.4 -43.1 -9.8 1.0
C9 -2.348 -0.891 -2.521 -0.047 0.016 0.012 47.7 22.4 7.8 0.9
O10 0.992 -0.569 -1.393 0.005 -0.009 -0.013 6.2 -19.6 28.9 0.1
C11 1.495 -1.843 -1.257 0.027 -0.042 0.054 -29.4 32.5 -20.1 1.6
F12 2.771 -1.778 -1.695 0.049 0.012 0.034 -32.9 -17.7 20.1 0.6
F13 0.751 -2.673 -2.048 -0.031 0.002 0.004 28.4 2.6 19.8 0.4
F14 1.417 -2.354 0.019 -0.040 -0.072 0.073 11.9 15.9 -38.0 2.2
H15 2.433 2.030 2.201 -0.017 0.000 -0.064 -46.4 20.1 28.5 0.5
H16 1.467 3.362 3.046 0.043 0.049 -0.067 -7.5 62.4 39.3 -0.1
H17 -0.570 2.238 2.310 0.038 -0.009 -0.004 -106.2 36.1 20.5 2.2
H18 1.356 0.337 0.983 -0.020 0.010 0.013 34.1 -6.1 0.3 0.4
H19 0.445 -0.782 2.907 -0.014 0.044 -0.019 30.5 -22.3 60.6 1.3
H20 -1.455 0.923 0.233 0.070 -0.012 0.024 -63.7 6.8 14.6 2.1
H21 -0.173 1.600 -0.554 -0.048 -0.065 0.023 26.7 59.8 -34.2 3.0
H22 -0.727 -1.316 -0.470 0.019 -0.004 0.021 -4.4 12.1 -0.6 0.1
H23 -0.973 0.629 -2.876 -0.070 -0.001 -0.004 12.5 13.7 -2.8 0.4
H24 -2.909 -0.667 -3.432 -0.018 0.033 -0.019 4.5 -2.7 10.0 0.2
H25 -2.640 -1.743 -1.914 -0.020 -0.019 -0.016 -2.4 4.8 -1.7 0.0

Sum of the work: 49.2 kcal/mol. Energy above the relaxed shape: 49.5 kcal/mol

CC(C)CC(=O)Oc1ccccc1:

atom x y z dx dy dz Fx Fy Fz work
C1 -1.648 2.678 0.482 0.000 0.000 0.000 0.6 0.2 -0.1 0.0
C2 -0.144 2.807 0.271 0.000 0.000 0.000 -0.7 1.1 -0.3 0.0
C3 0.403 4.020 1.011 0.000 0.000 0.000 0.1 0.2 0.4 0.0
C4 0.579 1.549 0.732 0.000 0.000 0.000 3.6 0.9 -2.7 0.0
C5 0.271 0.342 -0.113 0.000 0.000 0.000 3.7 53.1 3.5 0.0
O6 -0.163 0.354 -1.230 0.000 0.000 0.000 0.4 -3.4 7.0 0.0
O7 0.589 -0.798 0.563 0.000 0.000 0.000 -24.6 112.2 46.3 0.0
C8 0.071 -1.774 -0.035 -0.335 0.236 0.065 320.6 -166.1 -15.6 73.8
C9 1.524 -2.797 -0.317 0.000 0.000 0.000 -70.5 5.4 -8.2 0.0
C10 1.367 -4.044 -0.913 0.000 0.000 0.000 28.8 45.5 25.0 0.0
C11 0.102 -4.487 -1.285 0.000 0.000 0.000 -48.2 8.0 -2.8 0.0
C12 -1.008 -3.681 -1.057 0.000 0.000 0.000 28.7 -47.0 -18.6 0.0
C13 -0.864 -2.435 -0.459 0.000 0.000 0.000 -204.8 -5.1 -27.8 0.0
H14 -2.053 1.823 -0.057 0.000 0.000 0.000 -0.4 -0.1 -0.1 0.0
H15 -1.873 2.558 1.544 0.000 0.000 0.000 -0.1 -0.1 0.2 0.0
H16 -2.164 3.571 0.131 0.000 0.000 0.000 0.2 -0.2 0.1 0.0
H17 0.045 2.926 -0.797 0.000 0.000 0.000 0.2 0.1 -0.1 0.0
H18 0.248 3.917 2.088 0.000 0.000 0.000 0.0 0.0 -0.2 0.0
H19 -0.102 4.930 0.689 0.000 0.000 0.000 0.1 -0.1 0.0 0.0
H20 1.472 4.146 0.837 0.000 0.000 0.000 0.0 -0.1 0.0 0.0
H21 1.663 1.689 0.685 0.000 0.000 0.000 0.3 0.6 0.4 0.0
H22 0.344 1.315 1.772 0.000 0.000 0.000 -0.2 -0.1 -0.4 0.0
H23 2.496 -2.432 -0.018 0.000 0.000 0.000 -0.1 4.4 2.5 0.0
H24 2.233 -4.666 -1.086 0.000 0.000 0.000 1.6 -1.5 -0.3 0.0
H25 -0.017 -5.454 -1.751 0.000 0.000 0.000 -1.5 0.1 0.0 0.0
H26 -1.993 -4.021 -1.346 0.000 0.000 0.000 1.3 2.6 1.4 0.0
H27 -1.716 -1.798 -0.280 0.000 0.000 0.000 -38.9 -10.3 -9.4 0.0

Sum of the work: 73.8 kcal/mol. Energy above the relaxed shape: 92.3 kcal/mol